## Bond dissociation enthalpy by substituent (calculated, gas phase, 298.15 K, machine-learned potential, ±0.02 eV)

{"substituent": "fluoro", "molecule": "O=CC(F)NC(=O)c1ccccc1", "product": "[NH]C(F)C=O + O=[C]c1ccccc1", "bond_dissociation_enthalpy_ev": 4.169}
{"substituent": "cyclopropyl", "molecule": "O=CC(NC(=O)c1ccccc1)C1CC1", "product": "[NH]C(C=O)C1CC1 + O=[C]c1ccccc1", "bond_dissociation_enthalpy_ev": 4.263}
{"substituent": "phenyl", "molecule": "O=CC(NC(=O)c1ccccc1)c1ccccc1", "product": "[NH]C(C=O)c1ccccc1 + O=[C]c1ccccc1", "bond_dissociation_enthalpy_ev": 4.256}
{"substituent": "acetyl", "molecule": "CC(=O)C(C=O)NC(=O)c1ccccc1", "product": "CC(=O)C([NH])C=O + O=[C]c1ccccc1", "bond_dissociation_enthalpy_ev": 4.265}
{"substituent": "methylsulfonyl", "molecule": "CS(=O)(=O)C(C=O)NC(=O)c1ccccc1", "product": "CS(=O)(=O)C([NH])C=O + O=[C]c1ccccc1", "bond_dissociation_enthalpy_ev": 4.294}
{"substituent": "methoxy", "molecule": "COC(C=O)NC(=O)c1ccccc1", "product": "COC([NH])C=O + O=[C]c1ccccc1", "bond_dissociation_enthalpy_ev": 4.203}
{"substituent": "bromo", "molecule": "O=CC(Br)NC(=O)c1ccccc1", "product": "[NH]C(Br)C=O + O=[C]c1ccccc1", "bond_dissociation_enthalpy_ev": 4.244}
{"substituent": "tert-butyl", "molecule": "CC(C)(C)C(C=O)NC(=O)c1ccccc1", "product": "CC(C)(C)C([NH])C=O + O=[C]c1ccccc1", "bond_dissociation_enthalpy_ev": 4.259}
{"substituent": "H", "molecule": "O=CCNC(=O)c1ccccc1", "product": "[NH]CC=O + O=[C]c1ccccc1", "bond_dissociation_enthalpy_ev": 4.218}
{"substituent": "hydroxymethyl", "molecule": "O=CC(CO)NC(=O)c1ccccc1", "product": "[NH]C(C=O)CO + O=[C]c1ccccc1", "bond_dissociation_enthalpy_ev": 4.288}
{"substituent": "carboxy", "molecule": "O=CC(NC(=O)c1ccccc1)C(=O)O", "product": "[NH]C(C=O)C(=O)O + O=[C]c1ccccc1", "bond_dissociation_enthalpy_ev": 4.274}
{"substituent": "vinyl", "molecule": "C=CC(C=O)NC(=O)c1ccccc1", "product": "C=CC([NH])C=O + O=[C]c1ccccc1", "bond_dissociation_enthalpy_ev": 4.249}

{"substituent": "acetoxy", "molecule": "CC(=O)OC(O)(C#N)CC1CCC1", "product": "CC(=O)OC([O])(C#N)CC1CCC1 + [H]", "bond_dissociation_enthalpy_ev": 4.837}
{"substituent": "propargyl", "molecule": "C#CCC(O)(C#N)CC1CCC1", "product": "C#CCC([O])(C#N)CC1CCC1 + [H]", "bond_dissociation_enthalpy_ev": 4.708}
{"substituent": "H", "molecule": "N#CC(O)CC1CCC1", "product": "N#CC([O])CC1CCC1 + [H]", "bond_dissociation_enthalpy_ev": 4.648}
{"substituent": "2-hydroxyethyl", "molecule": "N#CC(O)(CCO)CC1CCC1", "product": "N#CC([O])(CCO)CC1CCC1 + [H]", "bond_dissociation_enthalpy_ev": 4.779}
{"substituent": "2-thienyl", "molecule": "N#CC(O)(CC1CCC1)c1cccs1", "product": "N#CC([O])(CC1CCC1)c1cccs1 + [H]", "bond_dissociation_enthalpy_ev": 4.703}
{"substituent": "4-methylphenyl", "molecule": "Cc1ccc(C(O)(C#N)CC2CCC2)cc1", "product": "Cc1ccc(C([O])(C#N)CC2CCC2)cc1 + [H]", "bond_dissociation_enthalpy_ev": 4.668}
{"substituent": "trifluoromethyl", "molecule": "N#CC(O)(CC1CCC1)C(F)(F)F", "product": "N#CC([O])(CC1CCC1)C(F)(F)F + [H]", "bond_dissociation_enthalpy_ev": 4.763}
{"substituent": "phenyl", "molecule": "N#CC(O)(CC1CCC1)c1ccccc1", "product": "N#CC([O])(CC1CCC1)c1ccccc1 + [H]", "bond_dissociation_enthalpy_ev": 4.671}

{"substituent": "H", "molecule": "CCCCOS(=O)(=O)O", "product": "[CH2]C + [CH2]COS(=O)(=O)O", "bond_dissociation_enthalpy_ev": 3.917}
{"substituent": "acetyl", "molecule": "CC(=O)CCCCOS(=O)(=O)O", "product": "[CH2]CC(C)=O + [CH2]COS(=O)(=O)O", "bond_dissociation_enthalpy_ev": 4.240}
{"substituent": "cyano", "molecule": "N#CCCCCOS(=O)(=O)O", "product": "[CH2]CC#N + [CH2]COS(=O)(=O)O", "bond_dissociation_enthalpy_ev": 4.154}
{"substituent": "carbamoyl", "molecule": "NC(=O)CCCCOS(=O)(=O)O", "product": "[CH2]CC(N)=O + [CH2]COS(=O)(=O)O", "bond_dissociation_enthalpy_ev": 4.257}
{"substituent": "bromo", "molecule": "O=S(=O)(O)OCCCCBr", "product": "[CH2]COS(=O)(=O)O + [CH2]CBr", "bond_dissociation_enthalpy_ev": 3.913}
{"substituent": "phenyl", "molecule": "O=S(=O)(O)OCCCCc1ccccc1", "product": "[CH2]COS(=O)(=O)O + [CH2]Cc1ccccc1", "bond_dissociation_enthalpy_ev": 4.095}
{"substituent": "aminomethyl", "molecule": "NCCCCCOS(=O)(=O)O", "product": "[CH2]CCN + [CH2]COS(=O)(=O)O", "bond_dissociation_enthalpy_ev": 4.175}
{"substituent": "methylsulfonyl", "molecule": "CS(=O)(=O)CCCCOS(=O)(=O)O", "product": "[CH2]CS(C)(=O)=O + [CH2]COS(=O)(=O)O", "bond_dissociation_enthalpy_ev": 4.182}